Bond dissociation enthalpy by substituent (computed, gas phase, 298.15 K, ±2 kJ/mol)

| substituent | molecule | product | bond dissociation enthalpy (kJ/mol) |
| --- | --- | --- | --- |
| formyl | O=CCC(=O)OC(=O)C[SiH3] | [CH2]C=O + O=[C]OC(=O)C[SiH3] | 342 |
| oxiranyl | O=C(C[SiH3])OC(=O)CC1CO1 | O=[C]OC(=O)C[SiH3] + [CH2]C1CO1 | 367 |
| fluoromethyl | O=C(C[SiH3])OC(=O)CCF | O=[C]OC(=O)C[SiH3] + [CH2]CF | 381 |
| isopropyl | CC(C)CC(=O)OC(=O)C[SiH3] | [CH2]C(C)C + O=[C]OC(=O)C[SiH3] | 385 |
| H | CC(=O)OC(=O)C[SiH3] | [CH3] + O=[C]OC(=O)C[SiH3] | 385 |
| benzyl | O=C(C[SiH3])OC(=O)CCc1ccccc1 | O=[C]OC(=O)C[SiH3] + [CH2]Cc1ccccc1 | 392 |

| substituent | molecule | product | bond dissociation enthalpy (kJ/mol) |
| --- | --- | --- | --- |
| ethyl | CCc1ccc2c(C(=O)O)c[nH]c2c1 | CCc1c[c]c2c(C(=O)O)c[nH]c2c1 + [H] | 479 |
| methylthio | CSc1ccc2c(C(=O)O)c[nH]c2c1 | CSc1c[c]c2c(C(=O)O)c[nH]c2c1 + [H] | 479 |
| phenyl | O=C(O)c1c[nH]c2cc(-c3ccccc3)ccc12 | O=C(O)c1c[nH]c2cc(-c3ccccc3)c[c]c12 + [H] | 480 |
| aminomethyl | NCc1ccc2c(C(=O)O)c[nH]c2c1 | NCc1c[c]c2c(C(=O)O)c[nH]c2c1 + [H] | 480 |
| amino | Nc1ccc2c(C(=O)O)c[nH]c2c1 | Nc1c[c]c2c(C(=O)O)c[nH]c2c1 + [H] | 480 |
| mercapto | O=C(O)c1c[nH]c2cc(S)ccc12 | O=C(O)c1c[nH]c2cc(S)c[c]c12 + [H] | 480 |
| methoxy | COc1ccc2c(C(=O)O)c[nH]c2c1 | COc1c[c]c2c(C(=O)O)c[nH]c2c1 + [H] | 480 |
| ethynyl | C#Cc1ccc2c(C(=O)O)c[nH]c2c1 | C#Cc1c[c]c2c(C(=O)O)c[nH]c2c1 + [H] | 481 |
| bromo | O=C(O)c1c[nH]c2cc(Br)ccc12 | O=C(O)c1c[nH]c2cc(Br)c[c]c12 + [H] | 481 |
| acetamido | CC(=O)Nc1ccc2c(C(=O)O)c[nH]c2c1 | CC(=O)Nc1c[c]c2c(C(=O)O)c[nH]c2c1 + [H] | 481 |
| fluoro | O=C(O)c1c[nH]c2cc(F)ccc12 | O=C(O)c1c[nH]c2cc(F)c[c]c12 + [H] | 482 |
| methylsulfonyl | CS(=O)(=O)c1ccc2c(C(=O)O)c[nH]c2c1 | CS(=O)(=O)c1c[c]c2c(C(=O)O)c[nH]c2c1 + [H] | 482 |

| substituent | molecule | product | bond dissociation enthalpy (kJ/mol) |
| --- | --- | --- | --- |
| dimethylamino | CC(=O)OCC(=O)c1cccc(N(C)C)c1 | CC(=O)OCC(=O)c1cc[c]c(N(C)C)c1 + [H] | 466 |
| cyclopropyl | CC(=O)OCC(=O)c1cccc(C2CC2)c1 | CC(=O)OCC(=O)c1cc[c]c(C2CC2)c1 + [H] | 470 |
| vinyl | C=Cc1cccc(C(=O)COC(C)=O)c1 | C=Cc1[c]ccc(C(=O)COC(C)=O)c1 + [H] | 470 |
| methyl | CC(=O)OCC(=O)c1cccc(C)c1 | CC(=O)OCC(=O)c1cc[c]c(C)c1 + [H] | 471 |
| aminomethyl | CC(=O)OCC(=O)c1cccc(CN)c1 | CC(=O)OCC(=O)c1cc[c]c(CN)c1 + [H] | 472 |
| hydroxymethyl | CC(=O)OCC(=O)c1cccc(CO)c1 | CC(=O)OCC(=O)c1cc[c]c(CO)c1 + [H] | 472 |
| methylthio | CSc1cccc(C(=O)COC(C)=O)c1 | CSc1[c]ccc(C(=O)COC(C)=O)c1 + [H] | 473 |
| acetamido | CC(=O)Nc1cccc(C(=O)COC(C)=O)c1 | CC(=O)Nc1[c]ccc(C(=O)COC(C)=O)c1 + [H] | 473 |
| mercapto | CC(=O)OCC(=O)c1cccc(S)c1 | CC(=O)OCC(=O)c1cc[c]c(S)c1 + [H] | 474 |
| chloro | CC(=O)OCC(=O)c1cccc(Cl)c1 | CC(=O)OCC(=O)c1cc[c]c(Cl)c1 + [H] | 480 |
| cyano | CC(=O)OCC(=O)c1cccc(C#N)c1 | CC(=O)OCC(=O)c1cc[c]c(C#N)c1 + [H] | 480 |
| carboxy | CC(=O)OCC(=O)c1cccc(C(=O)O)c1 | CC(=O)OCC(=O)c1cc[c]c(C(=O)O)c1 + [H] | 481 |